Bond dissociation enthalpy by substituent (computed, gas phase, 298.15 K, machine-learned potential, ±2 kJ/mol):

substituent,molecule,product,bond dissociation enthalpy (kJ/mol)
tert-butyl,CCCOc1cccc(C(C)(C)C)c1,[CH2]CC + CC(C)(C)c1cccc([O])c1,280.2
methylthio,CCCOc1cccc(SC)c1,[CH2]CC + CSc1cccc([O])c1,280.2
ethyl,CCCOc1cccc(CC)c1,[CH2]CC + CCc1cccc([O])c1,281.2
H,CCCOc1ccccc1,[CH2]CC + [O]c1ccccc1,282.8
carboxy,CCCOc1cccc(C(=O)O)c1,[CH2]CC + [O]c1cccc(C(=O)O)c1,291.2